**Calculated bond lengths and angles (isolated molecules, atoms numbered as in the SMILES, hydrogens last)**

CCC(=S)OCC(C)(C)C

bond     length (Å)
C1-C2    1.529
C2-C3    1.502
C3=S4    1.632
C3-O5    1.330
O5-C6    1.435
C6-C7    1.519
C7-C8    1.527
C7-C9    1.526
C7-C10   1.526
C1-H11   1.088
C1-H12   1.089
C1-H13   1.088
C2-H14   1.086
C2-H15   1.091
C6-H16   1.091
C6-H17   1.091
C8-H18   1.090
C8-H19   1.091
C8-H20   1.091
C9-H21   1.091
C9-H22   1.091
C9-H23   1.089
C10-H24  1.090
C10-H25  1.091
C10-H26  1.089

angle      value (degrees)
C1-C2-C3   110.6
C2-C3-S4   124.6
C2-C3-O5   110.0
S4-C3-O5   125.5
C3-O5-C6   118.6
O5-C6-C7   108.6
C6-C7-C8   106.9
C6-C7-C9   110.2
C6-C7-C10  110.1
C8-C7-C9   109.7
C8-C7-C10  109.7
C9-C7-C10  110.1

CCC(=S)OCCc1ccccc1

bond     length (Å)
C1-C2    1.529
C2-C3    1.501
C3=S4    1.634
C3-O5    1.331
O5-C6    1.437
C6-C7    1.520
C7-C8    1.503
C8:C9    1.394
C9:C10   1.391
C10:C11  1.390
C11:C12  1.391
C12:C13  1.390
C13:C8   1.395
C1-H14   1.088
C1-H15   1.089
C1-H16   1.089
C2-H17   1.086
C2-H18   1.090
C6-H19   1.088
C6-H20   1.087
C7-H21   1.090
C7-H22   1.090
C9-H23   1.083
C10-H24  1.081
C11-H25  1.081
C12-H26  1.081
C13-H27  1.083

angle        value (degrees)
C1-C2-C3     110.2
C2-C3-S4     124.1
C2-C3-O5     109.7
S4-C3-O5     126.2
C3-O5-C6     119.4
O5-C6-C7     110.8
C6-C7-C8     109.8
C7-C8-C9     120.7
C7-C8-C13    120.4
C9-C8-C13    118.8
C8-C9-C10    120.7
C9-C10-C11   120.0
C10-C11-C12  119.7
C11-C12-C13  120.1

CCCC(=S)OCC

bond    length (Å)
C1-C2   1.522
C2-C3   1.532
C3-C4   1.503
C4=S5   1.633
C4-O6   1.330
O6-C7   1.438
C7-C8   1.507
C1-H9   1.090
C1-H10  1.089
C1-H11  1.090
C2-H12  1.091
C2-H13  1.090
C3-H14  1.088
C3-H15  1.090
C7-H16  1.089
C7-H17  1.089
C8-H18  1.088
C8-H19  1.089
C8-H20  1.088

angle     value (degrees)
C1-C2-C3  112.8
C2-C3-C4  111.3
C3-C4-S5  123.9
C3-C4-O6  110.7
S5-C4-O6  125.3
C4-O6-C7  118.4
O6-C7-C8  106.9

CCCC(=S)OCC(=O)O

bond     length (Å)
C1-C2    1.521
C2-C3    1.534
C3-C4    1.498
C4=S5    1.628
C4-O6    1.343
O6-C7    1.411
C7-C8    1.512
C8=O9    1.198
C8-O10   1.343
C1-H11   1.089
C1-H12   1.089
C1-H13   1.091
C2-H14   1.091
C2-H15   1.090
C3-H16   1.092
C3-H17   1.087
C7-H18   1.088
C7-H19   1.088
O10-H20  0.966

angle      value (degrees)
C1-C2-C3   112.9
C2-C3-C4   111.8
C3-C4-S5   125.5
C3-C4-O6   109.5
S5-C4-O6   124.9
C4-O6-C7   117.9
O6-C7-C8   111.0
C7-C8-O9   125.7
C7-C8-O10  109.9
O9-C8-O10  124.3

CCCC(=S)OCC(F)(F)F

bond    length (Å)
C1-C2   1.521
C2-C3   1.531
C3-C4   1.497
C4=S5   1.627
C4-O6   1.341
O6-C7   1.415
C7-C8   1.509
C8-F9   1.336
C8-F10  1.333
C8-F11  1.332
C1-H12  1.088
C1-H13  1.090
C1-H14  1.090
C2-H15  1.091
C2-H16  1.091
C3-H17  1.091
C3-H18  1.087
C7-H19  1.088
C7-H20  1.089

angle       value (degrees)
C1-C2-C3    111.3
C2-C3-C4    111.1
C3-C4-S5    125.5
C3-C4-O6    109.8
S5-C4-O6    124.7
C4-O6-C7    117.6
O6-C7-C8    106.4
C7-C8-F9    109.1
C7-C8-F10   112.0
C7-C8-F11   112.1
F9-C8-F10   107.9
F9-C8-F11   107.9
F10-C8-F11  107.8

CCCC(=S)OCS(C)(=O)=O

bond    length (Å)
C1-C2   1.522
C2-C3   1.535
C3-C4   1.499
C4=S5   1.628
C4-O6   1.347
O6-C7   1.411
C7-S8   1.794
S8-C9   1.762
S8=O10  1.430
S8=O11  1.432
C1-H12  1.090
C1-H13  1.088
C1-H14  1.090
C2-H15  1.090
C2-H16  1.091
C3-H17  1.091
C3-H18  1.087
C7-H19  1.088
C7-H20  1.088
C9-H21  1.086
C9-H22  1.088
C9-H23  1.086

angle       value (degrees)
C1-C2-C3    112.9
C2-C3-C4    112.0
C3-C4-S5    125.4
C3-C4-O6    108.7
S5-C4-O6    125.9
C4-O6-C7    120.3
O6-C7-S8    111.8
C7-S8-C9    104.9
C7-S8-O10   108.3
C7-S8-O11   104.6
C9-S8-O10   108.2
C9-S8-O11   108.8
O10-S8-O11  120.9